## Conformers (computed, gas phase, atoms numbered as in the SMILES, hydrogens last, ±0.1 kcal/mol)

### O/N=C\[C@H]1CC[C@H]2COCC[C@H]2S1

{"conformer": "1", "shape": "H14-O1-N2-C3 178°; N2-C3-C4-C5 85°; C3 on C4 equatorial; C8 on C7 axial; C11 on C12 equatorial; C6 on C7 equatorial; S13 on C12 axial", "energy_above_the_lowest_kcal_per_mol": 0.00}
{"conformer": "2", "shape": "H14-O1-N2-C3 177°; N2-C3-C4-C5 77°; C3 on C4 axial; C8 on C7 equatorial; C11 on C12 axial; C6 on C7 axial; S13 on C12 equatorial", "energy_above_the_lowest_kcal_per_mol": 0.65}
{"conformer": "3", "shape": "H14-O1-N2-C3 -180°; N2-C3-C4-C5 32°; C3 on C4 axial; C8 on C7 equatorial; C11 on C12 axial; C6 on C7 axial; S13 on C12 equatorial", "energy_above_the_lowest_kcal_per_mol": 2.78}
{"conformer": "4", "shape": "H14-O1-N2-C3 -178°; N2-C3-C4-C5 -55°; C3 on C4 equatorial; C8 on C7 axial; C11 on C12 equatorial; C6 on C7 equatorial; S13 on C12 axial", "energy_above_the_lowest_kcal_per_mol": 2.81}

### O/N=C\[C@H]1CC[C@H]2COCC[C@@H]2S1

{"conformer": "1", "shape": "H14-O1-N2-C3 178°; N2-C3-C4-C5 79°; C3 on C4 axial; C8 on C7 equatorial; C11 on C12 equatorial; C6 on C7 equatorial; S13 on C12 equatorial", "energy_above_the_lowest_kcal_per_mol": 0.00}
{"conformer": "2", "shape": "H14-O1-N2-C3 177°; N2-C3-C4-C5 87°", "energy_above_the_lowest_kcal_per_mol": 4.27}
{"conformer": "3", "shape": "H14-O1-N2-C3 178°; N2-C3-C4-C5 117°", "energy_above_the_lowest_kcal_per_mol": 4.37}

### O/N=C/[C@H]1CC[C@@H]2NCCC[C@@H]12

{"conformer": "1", "shape": "H13-O1-N2-C3 180°; N2-C3-C4-C5 125°; C6 on C7 equatorial; C4 on C12 equatorial", "energy_above_the_lowest_kcal_per_mol": 0.00}
{"conformer": "2", "shape": "H13-O1-N2-C3 -179°; N2-C3-C4-C5 -11°; C6 on C7 equatorial; C4 on C12 equatorial", "energy_above_the_lowest_kcal_per_mol": 0.30}
{"conformer": "3", "shape": "H13-O1-N2-C3 179°; N2-C3-C4-C5 125°; C6 on C7 equatorial; C4 on C12 equatorial", "energy_above_the_lowest_kcal_per_mol": 0.95}
{"conformer": "4", "shape": "H13-O1-N2-C3 -179°; N2-C3-C4-C5 -10°; C6 on C7 equatorial; C4 on C12 equatorial", "energy_above_the_lowest_kcal_per_mol": 1.11}

### O/N=C/[C@H]1CC[C@H]2O[C@@H]12

{"conformer": "1", "shape": "H10-O1-N2-C3 180°; N2-C3-C4-C5 120°", "energy_above_the_lowest_kcal_per_mol": 0.00}
{"conformer": "2", "shape": "H10-O1-N2-C3 178°; N2-C3-C4-C5 6°", "energy_above_the_lowest_kcal_per_mol": 1.54}
{"conformer": "3", "shape": "H10-O1-N2-C3 -178°; N2-C3-C4-C5 -127°", "energy_above_the_lowest_kcal_per_mol": 1.75}

### O/N=C/[C@H]1CC[C@@H]2O[C@H]12

{"conformer": "1", "shape": "H10-O1-N2-C3 179°; N2-C3-C4-C5 -108°", "energy_above_the_lowest_kcal_per_mol": 0.00}
{"conformer": "2", "shape": "H10-O1-N2-C3 180°; N2-C3-C4-C5 129°", "energy_above_the_lowest_kcal_per_mol": 0.23}

### O/N=C/[C@H]1CC[C@H]2OCSC[C@H]12

{"conformer": "1", "shape": "H13-O1-N2-C3 179°; N2-C3-C4-C5 126°; C6 on C7 equatorial; C4 on C12 equatorial", "energy_above_the_lowest_kcal_per_mol": 0.00}
{"conformer": "2", "shape": "H13-O1-N2-C3 -179°; N2-C3-C4-C5 -119°; C6 on C7 equatorial; C4 on C12 equatorial", "energy_above_the_lowest_kcal_per_mol": 0.76}
{"conformer": "3", "shape": "H13-O1-N2-C3 -180°; N2-C3-C4-C5 3°; C6 on C7 equatorial; C4 on C12 equatorial", "energy_above_the_lowest_kcal_per_mol": 1.31}